Computed enthalpies of isomers of C10H10F3N5 (gas phase, 298.15 K, from a machine-learned potential, ±0.8 kcal/mol)

| isomer | enthalpy above the lowest of these (kcal/mol) |
| --- | --- |
| Cc1c(N(N)CC(F)(F)F)ccc2nncnc12 | 29.4 |
| Cc1n[nH]nc1CNc1ccnc(C(F)(F)F)c1 | 0.0 |
| FC(F)(F)c1cccc(CCCc2nn[nH]n2)n1 | 6.0 |